Calculated positions (pm), relaxed positions (pm), forces (nN, ±0.014) and work on the way back, half of force times distance (zJ), a distorted molecule. Atoms in the order of the SMILES, hydrogens last

# COc1ccc([C@@H]2C=C2S)cc1

Positions:
C1 189.6 145.5 321.3
O2 52.8 121.0 279.5
C3 32.4 75.2 156.3
C4 -101.3 40.9 122.3
C5 -125.1 -4.5 -5.7
C6 -24.7 -21.9 -108.5
C7 -57.6 -63.8 -239.3
C8 -180.6 -37.1 -315.4
C9 -170.1 -157.6 -266.7
S10 -244.6 -312.3 -234.1
C11 103.9 5.0 -62.2
C12 148.6 52.3 76.0
H13 238.5 225.4 267.0
H14 244.3 54.2 320.7
H15 184.3 179.4 428.3
H16 -174.7 62.7 204.7
H17 -221.7 -27.3 -32.0
H18 25.7 -80.3 -309.2
H19 -247.3 42.6 -346.4
H20 -131.2 -361.3 -178.5
H21 189.7 -11.1 -138.0
H22 241.3 75.3 88.1

Relaxed positions:
C1 189.3 144.9 322.1
O2 56.2 117.7 283.2
C3 37.5 72.7 156.1
C4 -94.7 45.8 120.0
C5 -124.2 -0.1 -7.0
C6 -23.1 -20.6 -101.6
C7 -53.2 -69.1 -239.2
C8 -182.8 -35.1 -308.6
C9 -171.8 -157.2 -265.8
S10 -242.2 -311.2 -237.5
C11 107.8 5.9 -63.9
C12 139.5 52.5 63.7
H13 233.6 222.9 260.0
H14 251.1 55.0 316.8
H15 184.1 179.1 424.9
H16 -172.5 61.6 193.3
H17 -227.0 -20.7 -33.7
H18 35.8 -84.3 -300.3
H19 -241.2 43.7 -351.9
H20 -132.5 -366.3 -184.3
H21 187.7 -9.5 -135.4
H22 242.5 72.4 88.9

Forces:
C1 -2.460 1.074 2.474
O2 0.741 1.691 3.108
C3 4.490 -1.159 -0.880
C4 1.564 1.095 0.620
C5 2.477 0.475 -0.328
C6 0.767 2.643 8.051
C7 2.508 -2.264 -4.407
C8 -2.971 0.719 0.444
C9 -1.844 -0.701 -0.626
S10 1.642 0.988 0.248
C11 5.094 0.435 0.307
C12 -16.289 -3.985 -7.722
H13 -0.082 -0.070 -0.785
H14 0.873 -1.089 -0.508
H15 -0.372 -0.569 -1.723
H16 0.858 -0.833 -2.123
H17 -3.638 -0.796 -0.856
H18 0.591 0.304 1.280
H19 0.466 -0.477 -0.139
H20 -0.754 -0.110 -0.239
H21 -2.177 0.492 1.959
H22 8.512 2.134 1.843

Work:
C1 1
O2 4
C3 13
C4 7
C5 2
C6 30
C7 11
C8 5
C9 1
S10 2
C11 10
C12 121
H13 3
H14 4
H15 3
H16 14
H17 8
H18 8
H19 2
H20 1
H21 5
H22 3

Sum of the work: 259 zJ. Energy above the relaxed shape: 261 zJ